Conformers (computed, isolated molecules, atoms numbered as in the SMILES, hydrogens last, ±0.4 kJ/mol):

c1ccc(O[C@@H]2CCCNC2)cc1

{"conformer": "1", "shape": "C3-C4-O5-C6 -1°; C4-O5-C6-C7 -80°; O5 on C6 equatorial", "relative_energy_kj_per_mol": 0.00}
{"conformer": "2", "shape": "C3-C4-O5-C6 180°; C4-O5-C6-C7 -79°; O5 on C6 equatorial", "relative_energy_kj_per_mol": 3.02}
{"conformer": "3", "shape": "C3-C4-O5-C6 3°; C4-O5-C6-C7 -162°; O5 on C6 equatorial", "relative_energy_kj_per_mol": 3.31}
{"conformer": "4", "shape": "C3-C4-O5-C6 92°; C4-O5-C6-C7 61°; O5 on C6 equatorial", "relative_energy_kj_per_mol": 18.41}
{"conformer": "5", "shape": "C3-C4-O5-C6 -180°; C4-O5-C6-C7 65°; O5 on C6 equatorial", "relative_energy_kj_per_mol": 23.22}

c1ccc(O[C@@H]2CCNCCc3cccnc32)cc1

{"conformer": "1", "shape": "C3-C4-O5-C6 -175°; C4-O5-C6-C7 -168°", "relative_energy_kj_per_mol": 0.00}
{"conformer": "2", "shape": "C3-C4-O5-C6 8°; C4-O5-C6-C7 -169°", "relative_energy_kj_per_mol": 0.03}
{"conformer": "3", "shape": "C3-C4-O5-C6 -179°; C4-O5-C6-C7 -167°", "relative_energy_kj_per_mol": 0.13}
{"conformer": "4", "shape": "C3-C4-O5-C6 173°; C4-O5-C6-C7 -74°", "relative_energy_kj_per_mol": 11.47}

c1ccc(O[C@@H]2CNc3ncoc3C2)nc1

{"conformer": "1", "shape": "C3-C4-O5-C6 -180°; C4-O5-C6-C7 -160°", "relative_energy_kj_per_mol": 0.00}
{"conformer": "2", "shape": "C3-C4-O5-C6 -178°; C4-O5-C6-C7 -82°", "relative_energy_kj_per_mol": 0.23}

c1ccc(O[C@@H]2N[C@@H]3SCC[C@@H]32)cc1

{"conformer": "1", "shape": "C3-C4-O5-C6 -170°; C4-O5-C6-N7 -78°", "relative_energy_kj_per_mol": 0.00}
{"conformer": "2", "shape": "C3-C4-O5-C6 -9°; C4-O5-C6-N7 -178°", "relative_energy_kj_per_mol": 1.23}
{"conformer": "3", "shape": "C3-C4-O5-C6 5°; C4-O5-C6-N7 -78°", "relative_energy_kj_per_mol": 1.46}
{"conformer": "4", "shape": "C3-C4-O5-C6 170°; C4-O5-C6-N7 -170°", "relative_energy_kj_per_mol": 2.59}
{"conformer": "5", "shape": "C3-C4-O5-C6 -178°; C4-O5-C6-N7 -78°", "relative_energy_kj_per_mol": 17.06}

c1ccc(O[C@@H]2N[C@@H]3SCC[C@H]32)cc1

{"conformer": "1", "shape": "C3-C4-O5-C6 -178°; C4-O5-C6-N7 -77°", "relative_energy_kj_per_mol": 0.00}
{"conformer": "2", "shape": "C3-C4-O5-C6 -4°; C4-O5-C6-N7 177°", "relative_energy_kj_per_mol": 0.79}
{"conformer": "3", "shape": "C3-C4-O5-C6 86°; C4-O5-C6-N7 -73°", "relative_energy_kj_per_mol": 4.67}
{"conformer": "4", "shape": "C3-C4-O5-C6 -163°; C4-O5-C6-N7 -81°", "relative_energy_kj_per_mol": 7.16}

c1ccc(O[C@@H]2N[C@H]3SCC[C@@H]23)cc1

{"conformer": "1", "shape": "C3-C4-O5-C6 6°; C4-O5-C6-N7 -76°", "relative_energy_kj_per_mol": 0.00}
{"conformer": "2", "shape": "C3-C4-O5-C6 176°; C4-O5-C6-N7 179°", "relative_energy_kj_per_mol": 1.81}
{"conformer": "3", "shape": "C3-C4-O5-C6 65°; C4-O5-C6-N7 -81°", "relative_energy_kj_per_mol": 4.52}
{"conformer": "4", "shape": "C3-C4-O5-C6 89°; C4-O5-C6-N7 -73°", "relative_energy_kj_per_mol": 4.75}
{"conformer": "5", "shape": "C3-C4-O5-C6 -51°; C4-O5-C6-N7 69°", "relative_energy_kj_per_mol": 5.77}